Heats of reaction, computed (gas phase, 298.15 K, from a machine-learned potential, ±0.8 kcal/mol)

reaction: type | ΔH (kcal/mol) | Gibbs energy of reaction (kcal/mol)
COC(=O)COC(=O)NCC(C)(C)C + ClCl = COC(=O)C(Cl)OC(=O)NCC(C)(C)C + Cl: chlorination of a saturated carbon | -26.1 | -25.4
COC(=O)COC(=O)NCC(C)(C)C + ClCl = COC(=O)COC(=O)NCC(C)(C)CCl + Cl: chlorination of a saturated carbon | -27.7 | -27.5
COC(=O)COC(=O)NCC(C)(C)C + O = CC(C)(C)CNC(=O)OCC(=O)O + CO: hydrolysis of the C(=O)-O bond | 4.5 | 3.1
COC(=O)COC(=O)NCC(C)(C)C + C = CC(C)(C)C + CNC(=O)OCC(=O)OC: exchange of groups with methane | 5.0 | 2.9
C#Cc1ccc(S)cn1 + ClCl = C#Cc1cc(Cl)c(S)cn1 + Cl: chlorination of the aromatic ring | -28.7 | -28.2
C#Cc1ccc(S)cn1 + [H][H] = C=Cc1ccc(S)cn1: hydrogenation of the C#C bond to C=C | -44.1 | -35.2
C#Cc1ccc(S)cn1 + O[N+](=O)[O-] = C#Cc1ncc(S)cc1[N+](=O)[O-] + O: nitration of the aromatic ring with nitric acid | -23.0 | -21.6